A distorted molecule, calculated positions (Å), displacements from the relaxed shape (Å), forces (eV/Å, ±0.009) and work on the way back, half of force times distance (eV). Atoms in the order of the SMILES, hydrogens last

O=C/C=C/C(=O)OCc1ccc(C(F)(F)F)cc1:

{"atoms": ["O", "C", "C", "C", "C", "O", "O", "C", "C", "C", "C", "C", "C", "F", "F", "F", "C", "C", "H", "H", "H", "H", "H", "H", "H", "H", "H"],
 "positions": [[-2.211, -6.031, 0.679], [-1.463, -5.185, 1.118], [-0.811, -4.164, 0.242], [0.015, -3.247, 0.762], [0.583, -2.194, -0.107], [0.412, -2.053, -1.29], [1.412, -1.436, 0.642], [2.061, -0.362, -0.126], [1.153, 0.838, -0.209], [0.441, 1.094, -1.383], [-0.4, 2.204, -1.394], [-0.515, 3.065, -0.311], [-1.391, 4.274, -0.441], [-2.007, 4.553, 0.748], [-2.315, 4.138, -1.353], [-0.699, 5.38, -0.71], [0.209, 2.83, 0.82], [1.043, 1.716, 0.909], [-1.152, -5.125, 2.152], [-1.105, -4.144, -0.805], [0.267, -3.198, 1.792], [2.349, -0.716, -1.11], [2.929, -0.143, 0.469], [0.472, 0.443, -2.181], [-1.011, 2.446, -2.313], [0.144, 3.464, 1.688], [1.631, 1.486, 1.815]],
 "displacements": [[-0.018, 0.002, -0.017], [-0.025, -0.005, 0.017], [0.037, -0.022, 0.002], [0.023, -0.01, 0.011], [-0.017, -0.002, -0.001], [0.02, 0.005, -0.006], [-0.016, -0.018, 0.028], [0.0, -0.018, -0.008], [-0.008, -0.015, -0.002], [0.014, -0.014, -0.021], [0.014, -0.009, 0.036], [0.011, 0.006, 0.023], [0.003, -0.006, -0.03], [-0.016, 0.013, -0.01], [0.038, -0.021, -0.021], [-0.018, 0.01, 0.02], [0.008, 0.017, -0.007], [0.001, 0.003, 0.024], [-0.009, 0.013, -0.013], [0.004, -0.008, 0.005], [0.01, 0.041, -0.009], [0.012, -0.011, -0.005], [-0.025, -0.023, 0.01], [-0.032, 0.01, 0.021], [-0.026, 0.037, 0.012], [0.036, -0.013, 0.014], [0.021, -0.031, 0.03]],
 "forces": [[0.08, 0.249, 0.395], [0.449, 0.134, -1.437], [-0.62, -0.163, 0.329], [-0.616, -0.109, -1.056], [0.644, -0.081, 0.346], [-0.204, -0.031, 0.106], [0.144, 0.497, -0.929], [-0.609, -0.021, 0.601], [0.314, 0.3, 0.562], [-0.42, 1.62, 2.318], [-0.935, 0.366, -1.822], [-0.318, -0.047, -1.107], [0.207, 0.359, 1.861], [0.079, -0.404, -0.556], [-0.686, -0.059, -0.647], [0.356, 0.172, -0.413], [0.931, -0.555, 1.556], [0.24, -0.808, -0.891], [-0.096, -0.145, 0.767], [0.221, -0.028, 0.175], [0.154, -0.113, 0.694], [-0.072, -0.145, 0.025], [0.38, 0.116, 0.131], [0.184, -1.226, -1.559], [0.831, -0.456, 1.136], [-0.153, 0.274, -0.018], [-0.485, 0.304, -0.569]],
 "work": [[0.004], [0.018], [0.009], [0.012], [0.006], [0.002], [0.019], [0.002], [0.004], [0.039], [0.041], [0.015], [0.029], [0.0], [0.006], [0.006], [0.006], [0.012], [0.005], [-0.001], [0.005], [0.0], [0.005], [0.025], [0.012], [0.005], [0.018]]}

Sum of the work: 0.305 eV. Energy above the relaxed shape: 0.305 eV